## Conformers, calculated (isolated molecules, atoms numbered as in the SMILES, hydrogens last, from a machine-learned potential, ±0.1 kcal/mol)

### C[Si](C)(C)[C@H]1SC[C@H](B(O)O)c2c1ccc1c2CC1

conformer: shape | energy above the lowest (kcal/mol)
1: C1-Si2-C5-S6 -66°; C7-C8-B9-O10 -42°; C8-B9-O10-H33 -1°; C8-B9-O11-H34 178° | 0.00
2: C1-Si2-C5-S6 145°; C7-C8-B9-O10 -134°; C8-B9-O10-H33 5°; C8-B9-O11-H34 -180° | 1.27
3: C1-Si2-C5-S6 58°; C7-C8-B9-O10 39°; C8-B9-O10-H33 -180°; C8-B9-O11-H34 -179° | 6.01

### C[Si](C)(C)[C@H]1SC[C@@H](B(O)O)c2c1ccc1c2CC1

1: C1-Si2-C5-S6 -78°; C7-C8-B9-O10 -48°; C8-B9-O10-H33 -180°; C8-B9-O11-H34 -6° | 0.00
2: C1-Si2-C5-S6 161°; C7-C8-B9-O10 -48°; C8-B9-O10-H33 3°; C8-B9-O11-H34 -6° | 3.18
3: C1-Si2-C5-S6 -97°; C7-C8-B9-O10 -82°; C8-B9-O10-H33 -5°; C8-B9-O11-H34 6° | 4.01
4: C1-Si2-C5-S6 51°; C7-C8-B9-O10 -37°; C8-B9-O10-H33 -179°; C8-B9-O11-H34 178° | 4.74

### C[Si](C)(C)[C@H]1SC[C@H]([C@H](Cl)c2cnoc2)c2c[nH]cc21

1: C1-Si2-C5-S6 58°; C7-C8-C9-Cl10 171°; C8-C9-C11-C12 66° | 0.00
2: C1-Si2-C5-S6 58°; C7-C8-C9-Cl10 61°; C8-C9-C11-C12 -65° | 0.99
3: C1-Si2-C5-S6 47°; C7-C8-C9-Cl10 65°; C8-C9-C11-C12 153° | 1.33
4: C1-Si2-C5-S6 -71°; C7-C8-C9-Cl10 -62°; C8-C9-C11-C12 -37° | 2.13

### C[Si](C)(C)[C@H]1SC[C@H]([C@@H](Cl)c2cnoc2)c2c[nH]cc21

1: C1-Si2-C5-S6 -63°; C7-C8-C9-Cl10 60°; C8-C9-C11-C12 -66° | 0.00
2: C1-Si2-C5-S6 57°; C7-C8-C9-Cl10 64°; C8-C9-C11-C12 82° | 0.15
3: C1-Si2-C5-S6 -70°; C7-C8-C9-Cl10 51°; C8-C9-C11-C12 164° | 2.87
4: C1-Si2-C5-S6 -71°; C7-C8-C9-Cl10 166°; C8-C9-C11-C12 -50° | 2.91
5: C1-Si2-C5-S6 50°; C7-C8-C9-Cl10 55°; C8-C9-C11-C12 -37° | 3.15

### C[Si](C)(C)[C@H]1SC[C@@H]([C@H](Cl)c2cnoc2)c2c[nH]cc21

1: C1-Si2-C5-S6 168°; C7-C8-C9-Cl10 -60°; C8-C9-C11-C12 64° | 0.00
2: C1-Si2-C5-S6 -74°; C7-C8-C9-Cl10 -64°; C8-C9-C11-C12 -82° | 0.29
3: C1-Si2-C5-S6 159°; C7-C8-C9-Cl10 -162°; C8-C9-C11-C12 57° | 2.82
4: C1-Si2-C5-S6 -57°; C7-C8-C9-Cl10 -163°; C8-C9-C11-C12 -149° | 3.10
5: C1-Si2-C5-S6 -70°; C7-C8-C9-Cl10 -155°; C8-C9-C11-C12 -113° | 3.21

### C[Si](C)(C)[C@H]1SC[C@H]1OCc1nnno1

1: C1-Si2-C5-S6 -56°; C7-C8-O9-C10 -74°; C8-O9-C10-C11 76°; O9-C10-C11-N12 -125° | 0.00
2: C1-Si2-C5-S6 -56°; C7-C8-O9-C10 -140°; C8-O9-C10-C11 -78°; O9-C10-C11-N12 -117° | 0.38
3: C1-Si2-C5-S6 -177°; C7-C8-O9-C10 -65°; C8-O9-C10-C11 -67°; O9-C10-C11-N12 116° | 0.63
4: C1-Si2-C5-S6 -54°; C7-C8-O9-C10 -166°; C8-O9-C10-C11 76°; O9-C10-C11-N12 -104° | 0.70
5: C1-Si2-C5-S6 -55°; C7-C8-O9-C10 -70°; C8-O9-C10-C11 177°; O9-C10-C11-N12 -126° | 0.97